Computed reaction enthalpies from bond strengths (gas phase, 298.15 K, bond dissociation enthalpies in kcal/mol, ±0.5 kcal/mol)

O=CN1CCC(Br)CC1 + ClCl -> Cl + O=CN1CCC(Cl)(Br)CC1: ΔH -27.9 kcal/mol
  broken: H-C in O=CN1CCC(Br)CC1 98.0, Cl-Cl in ClCl 57.8
  formed: H-Cl in Cl 103.0, C-Cl in O=CN1CCC(Cl)(Br)CC1 80.7

O=CN1CCC(Cl)CC1 + [H][H] -> ClC1CCNCC1 + C=O: ΔH 15.1 kcal/mol
  broken: N-C in O=CN1CCC(Cl)CC1 94.7, H-H in [H][H] 104.1
  formed: N-H in ClC1CCNCC1 95.6, C-H in C=O 88.1

O=[N+]([O-])C1CCN(Cl)CC1 + [H][H] -> ClN1CCCCC1 + O=[NH+][O-]: ΔH -4.3 kcal/mol
  broken: C-N in O=[N+]([O-])C1CCN(Cl)CC1 61.5, H-H in [H][H] 104.1
  formed: C-H in ClN1CCCCC1 99.5, N-H in O=[NH+][O-] 70.4

O=[N+]([O-])C1CCN(F)CC1 + [H][H] -> O=[NH+][O-] + FN1CCCCC1: ΔH -5.2 kcal/mol
  broken: N-C in O=[N+]([O-])C1CCN(F)CC1 60.6, H-H in [H][H] 104.1
  formed: N-H in O=[NH+][O-] 70.4, C-H in FN1CCCCC1 99.5

O=[N+]([O-])C1CCN(O)CC1 + Cl -> ON1CCC(Cl)CC1 + O=[NH+][O-]: ΔH 9.0 kcal/mol
  broken: C-N in O=[N+]([O-])C1CCN(O)CC1 62.2, Cl-H in Cl 103.0
  formed: C-Cl in ON1CCC(Cl)CC1 85.8, N-H in O=[NH+][O-] 70.4